## Calculated conformers (gas phase, atoms numbered as in the SMILES, hydrogens last, from a machine-learned potential, ±0.4 kJ/mol)

### CC(=O)Nc1ccc2ccc(S)cc2n1

| conformer | shape | ΔE (kJ/mol) |
| --- | --- | --- |
| 1 | C1-C2-N4-C5 178°; C2-N4-C5-C6 0°; C10-C11-S12-H24 180° | 0.0 |
| 2 | C1-C2-N4-C5 177°; C2-N4-C5-C6 -1°; C10-C11-S12-H24 0° | 0.9 |
| 3 | C1-C2-N4-C5 -1°; C2-N4-C5-C6 -178°; C10-C11-S12-H24 -179° | 12.0 |
| 4 | C1-C2-N4-C5 0°; C2-N4-C5-C6 -179°; C10-C11-S12-H24 2° | 12.9 |

### CC(=O)Oc1ccc2ccc(C(=O)O)nc2c1

| conformer | shape | ΔE (kJ/mol) |
| --- | --- | --- |
| 1 | C1-C2-O4-C5 177°; C2-O4-C5-C6 -61°; C10-C11-C12-O13 0°; C11-C12-O14-H25 0°; hydrogen bond O14-H···N15 1.98 Å | 0.0 |
| 2 | C1-C2-O4-C5 -178°; C2-O4-C5-C6 -123°; C10-C11-C12-O13 -1°; C11-C12-O14-H25 0°; hydrogen bond O14-H···N15 1.99 Å | 1.7 |
| 3 | C1-C2-O4-C5 179°; C2-O4-C5-C6 -62°; C10-C11-C12-O13 0°; C11-C12-O14-H25 180° | 15.4 |
| 4 | C1-C2-O4-C5 4°; C2-O4-C5-C6 86°; C10-C11-C12-O13 -1°; C11-C12-O14-H25 0°; hydrogen bond O14-H···N15 1.99 Å | 20.0 |

### CC(=O)Oc1ccc2ccc(C)cc2n1

| conformer | shape | ΔE (kJ/mol) |
| --- | --- | --- |
| 1 | C1-C2-O4-C5 -180°; C2-O4-C5-C6 63° | 0.0 |
| 2 | C1-C2-O4-C5 -30°; C2-O4-C5-C6 148° | 9.0 |

### CC(=O)Oc1ccc2ccc(C=O)nc2c1

| conformer | shape | ΔE (kJ/mol) |
| --- | --- | --- |
| 1 | C1-C2-O4-C5 -180°; C2-O4-C5-C6 61°; C10-C11-C12-O13 0° | 0.0 |
| 2 | C1-C2-O4-C5 1°; C2-O4-C5-C6 -94°; C10-C11-C12-O13 0° | 19.0 |